**Geometry and vibrations, calculated (isolated molecules, Å, at the energy minimum)**

Fc1ccc(CSCc2cccs2)cc1, C12H11FS2:

26
Fc1ccc(CSCc2cccs2)cc1
H 0.124 -1.068 -2.020
H -1.605 -0.907 -0.166
H -0.494 2.183 2.010
C 0.265 0.649 -3.421
C 1.396 -0.136 0.792
H -0.209 2.598 -4.323
H 2.993 -1.577 0.540
H 1.085 0.329 -4.045
C -2.076 0.005 -0.534
C -0.120 -0.578 2.599
F 2.389 -3.165 2.482
H -0.032 1.971 0.322
C -0.392 1.833 -3.587
C 0.276 0.231 1.532
C -0.253 -0.104 -2.331
H 0.296 -2.357 3.752
S -2.241 1.188 0.827
C 1.700 -2.054 2.170
C -0.488 1.476 1.180
C 2.121 -1.283 1.106
H 1.706 0.476 -0.044
S -1.634 2.041 -2.425
H -1.001 -0.312 3.167
H -3.102 -0.234 -0.813
C 0.589 -1.724 2.928
C -1.294 0.518 -1.698

Harmonic vibrations (cm^-1): 20, 28, 49, 59, 87, 138, 176, 235, 304, 309, 333, 367, 422, 424, 484, 486, 535, 569, 607, 641, 657, 695, 712, 741, 755, 766, 787, 830, 837, 845, 856, 862, 872, 914, 934, 962, 978, 1035, 1060, 1097, 1110, 1152, 1177, 1181, 1214, 1225, 1255, 1265, 1278, 1291, 1320, 1339, 1392, 1444, 1461, 1471, 1482, 1551, 1576, 1643, 1658, 3050, 3051, 3103, 3104, 3184, 3186, 3204, 3214, 3215, 3222, 3252
Zero-point energy: 5.377 eV
Entropy at 298.15 K (vibrations below 60 cm^-1 counted as 60): 494.7 J/(mol K)
Rotational constants (GHz): 0.895, 0.285, 0.236

CC(=O)CO[C@@](c1nnns1)(C(F)(F)F)[C@@]1(C=O)C[C@@]1(N)O, C10H11F3N4O4S:

33
CC(=O)CO[C@@](c1nnns1)(C(F)(F)F)[C@@]1(C=O)C[C@@]1(N)O
C -0.214 -1.612 -2.579
N -3.497 -1.086 0.916
C 1.133 -1.955 -0.416
S -1.847 -1.352 0.954
H 1.260 -0.857 1.221
N 1.056 -3.324 -0.771
H -1.312 -1.710 -2.532
C -0.452 1.311 -1.937
O 0.537 0.803 0.173
F 0.751 1.627 -2.410
C 0.361 2.620 3.436
C 0.017 1.782 1.048
H -0.677 2.948 3.401
C -1.636 -0.165 -0.254
C 0.429 -0.974 -1.384
O 1.043 -1.765 0.957
H 0.326 -3.777 -0.237
H -1.072 1.731 1.136
C -0.295 0.246 -0.822
F -1.002 2.433 -1.470
N -3.817 -0.185 0.067
H 1.928 -3.784 -0.546
H 0.609 2.254 4.427
C 0.620 1.548 2.419
H 0.268 2.786 0.700
H 0.985 3.485 3.205
N -2.777 0.364 -0.614
H 2.414 -1.507 -2.152
F -1.190 0.875 -2.951
O 1.272 0.556 2.652
H 2.441 -0.235 -0.818
O 0.402 -2.018 -3.530
C 1.938 -1.064 -1.289

Harmonic vibrations (cm^-1): 31, 35, 54, 56, 80, 82, 91, 97, 108, 126, 156, 166, 175, 200, 216, 236, 254, 268, 275, 288, 304, 317, 350, 357, 384, 433, 456, 469, 480, 510, 546, 572, 592, 604, 632, 650, 665, 688, 694, 731, 736, 779, 829, 848, 863, 870, 887, 912, 947, 970, 977, 1003, 1027, 1036, 1069, 1091, 1099, 1165, 1182, 1188, 1219, 1223, 1227, 1241, 1266, 1273, 1282, 1290, 1320, 1346, 1396, 1415, 1425, 1435, 1462, 1472, 1484, 1487, 1489, 1672, 1773, 1786, 2947, 3034, 3048, 3081, 3118, 3152, 3170, 3256, 3509, 3592, 3661
Zero-point energy: 6.166 eV
Entropy at 298.15 K (vibrations below 60 cm^-1 counted as 60): 639.2 J/(mol K)
Rotational constants (GHz): 0.319, 0.256, 0.248

CC(=O)CO[C@@](c1nnns1)(C(F)(F)F)[C@@]1(C=O)C[C@]1(N)O, C10H11F3N4O4S:

33
CC(=O)CO[C@@](c1nnns1)(C(F)(F)F)[C@@]1(C=O)C[C@]1(N)O
O -1.474 -3.026 -1.623
F 2.222 -1.616 -0.047
C -0.542 -1.100 -0.272
C 1.851 -0.614 -0.837
H 0.499 -1.832 1.534
F 1.757 -1.096 -2.078
O 0.861 0.521 0.901
C 1.883 1.779 3.082
C -0.192 0.995 1.733
C -0.317 -2.062 0.840
N -0.093 2.994 -2.815
C 0.400 1.568 3.009
S 1.034 1.786 -2.602
N -1.020 -1.038 -2.753
F 2.830 0.288 -0.829
H -2.334 0.146 -0.797
O -0.357 1.848 3.909
H -0.765 1.779 1.236
O -1.005 -3.049 1.015
H -0.881 0.195 2.010
N -0.925 1.890 -1.071
C 0.143 1.162 -1.294
C -2.048 -0.860 -0.534
H -0.331 -1.582 -3.257
C -1.302 -1.662 -1.513
H 2.215 2.398 2.249
N -1.032 2.914 -1.951
H 2.130 2.246 4.029
H -1.565 -3.391 -0.729
H -1.864 -1.015 -3.311
H -2.687 -1.394 0.155
H 2.397 0.823 2.983
C 0.509 0.007 -0.373

Harmonic vibrations (cm^-1): 5, 30, 50, 60, 66, 78, 101, 107, 140, 147, 164, 172, 199, 210, 233, 253, 264, 270, 303, 312, 320, 339, 344, 384, 394, 416, 460, 476, 482, 522, 530, 555, 569, 589, 612, 640, 650, 677, 712, 728, 751, 765, 807, 838, 861, 880, 901, 912, 968, 981, 997, 1010, 1032, 1052, 1063, 1095, 1098, 1128, 1177, 1185, 1209, 1222, 1246, 1265, 1266, 1272, 1276, 1296, 1325, 1359, 1387, 1400, 1436, 1445, 1454, 1466, 1477, 1498, 1513, 1668, 1732, 1784, 3043, 3048, 3051, 3102, 3122, 3148, 3172, 3258, 3507, 3591, 3654
Zero-point energy: 6.184 eV
Entropy at 298.15 K (vibrations below 60 cm^-1 counted as 60): 631.5 J/(mol K)
Rotational constants (GHz): 0.302, 0.272, 0.214

C=CCOC(=O)N[C@@H](c1nnc(Br)o1)C(F)(F)F, C8H7BrF3N3O3:

25
C=CCOC(=O)N[C@@H](c1nnc(Br)o1)C(F)(F)F
N -0.625 4.445 -0.042
H -2.751 -2.552 0.990
H -2.128 -4.634 1.961
N -0.415 3.115 0.348
Br 0.314 6.128 -2.095
H -0.085 -3.650 -0.109
C 2.441 1.224 -0.069
N 0.199 0.395 0.368
C 0.425 2.622 -0.493
C -0.976 -3.641 0.505
C 0.115 4.609 -1.080
O -0.182 -1.168 -1.250
H -2.203 -2.358 -0.694
C 0.972 1.232 -0.496
C -1.238 -4.639 1.346
C -1.885 -2.470 0.340
H 0.937 0.812 -1.502
H -0.576 -5.488 1.436
O 0.817 3.507 -1.441
C -0.399 -0.722 -0.149
F 3.172 1.990 -0.881
H -0.207 0.805 1.193
F 2.931 -0.008 -0.110
F 2.587 1.689 1.172
O -1.240 -1.243 0.752

Harmonic vibrations (cm^-1): 10, 27, 34, 49, 57, 74, 85, 92, 110, 168, 184, 214, 271, 294, 302, 310, 335, 360, 383, 429, 470, 507, 529, 551, 620, 663, 678, 687, 734, 742, 788, 856, 882, 930, 956, 971, 982, 992, 1005, 1027, 1059, 1081, 1172, 1189, 1196, 1217, 1238, 1257, 1281, 1310, 1311, 1322, 1382, 1398, 1415, 1464, 1494, 1528, 1555, 1620, 1697, 1792, 3083, 3092, 3146, 3148, 3183, 3241, 3622
Zero-point energy: 4.454 eV
Entropy at 298.15 K (vibrations below 60 cm^-1 counted as 60): 577.9 J/(mol K)
Rotational constants (GHz): 0.665, 0.130, 0.116

CCO[C@@H]1CC[C@@H](B(O)O)[C@H](N(C)C)[C@H]1CN, C11H25BN2O3:

42
CCO[C@@H]1CC[C@@H](B(O)O)[C@H](N(C)C)[C@H]1CN
O 2.121 1.485 -0.137
C 1.011 0.753 -0.633
H -0.252 2.454 -0.864
H -2.384 0.503 1.995
C -1.222 -2.625 1.644
H 2.060 0.094 1.778
H 2.571 -1.472 0.134
H -4.536 -0.756 -2.596
H 1.387 -0.071 -1.262
H 0.611 2.012 -2.335
C 1.286 -0.605 1.468
H -0.077 1.006 1.167
H -1.794 1.397 -2.525
H 4.711 1.666 0.256
H 2.659 2.570 -1.819
C 0.294 0.157 0.579
C -1.115 0.787 -1.932
H -2.779 -0.924 2.950
H -0.298 -2.608 2.229
H -1.070 -3.253 0.767
H 4.004 3.281 0.158
C 0.079 1.608 -1.473
H 1.294 -2.416 0.486
C -2.002 -0.452 2.350
H 3.343 0.945 -1.705
H 5.041 2.692 -1.147
C -0.927 -0.671 0.126
H -2.229 1.011 -0.134
C 3.073 1.835 -1.123
C -1.875 0.174 -0.754
H 0.785 -0.929 2.378
O -3.747 -1.587 -0.499
H -3.176 -1.677 0.299
H -0.566 -1.499 -0.496
N 1.955 -1.761 0.881
N -1.693 -1.313 1.219
C 4.283 2.403 -0.421
B -3.178 -0.604 -1.237
H -1.995 -3.090 2.257
H -0.770 -0.014 -2.594
H -1.141 -0.260 3.000
O -3.742 -0.242 -2.429

Harmonic vibrations (cm^-1): 35, 40, 47, 77, 82, 118, 139, 146, 173, 177, 209, 226, 233, 244, 255, 259, 261, 275, 305, 331, 358, 366, 407, 420, 430, 461, 493, 523, 557, 590, 597, 613, 670, 810, 816, 823, 840, 852, 870, 882, 922, 964, 984, 988, 1019, 1034, 1042, 1068, 1073, 1077, 1102, 1113, 1122, 1130, 1140, 1149, 1158, 1169, 1180, 1188, 1197, 1216, 1226, 1237, 1273, 1289, 1303, 1309, 1316, 1329, 1351, 1365, 1377, 1382, 1394, 1395, 1404, 1409, 1411, 1424, 1438, 1440, 1449, 1477, 1490, 1492, 1492, 1499, 1500, 1508, 1515, 1521, 1534, 1535, 1659, 2940, 2967, 2982, 2996, 3000, 3009, 3014, 3016, 3027, 3035, 3049, 3075, 3080, 3084, 3087, 3100, 3110, 3126, 3127, 3129, 3135, 3336, 3509, 3596, 3849
Zero-point energy: 10.239 eV
Entropy at 298.15 K (vibrations below 60 cm^-1 counted as 60): 583.8 J/(mol K)
Rotational constants (GHz): 0.680, 0.303, 0.232

CCO[C@@H]1CC[C@H](B(O)O)[C@@H](N(C)C)[C@@H]1CN, C11H25BN2O3:

42
CCO[C@@H]1CC[C@H](B(O)O)[C@@H](N(C)C)[C@@H]1CN
H -0.878 0.801 2.990
H 1.554 0.309 2.777
H 1.399 -1.567 1.163
H 4.208 1.242 0.013
H 3.072 -0.920 -1.846
C -0.906 -0.746 -0.107
H -2.428 -0.050 1.218
N 0.973 -1.292 -1.603
C -1.392 0.206 0.984
H -2.904 4.439 0.797
B 2.972 -0.155 0.527
O 3.262 1.106 0.099
H 2.163 -1.305 -3.306
C -1.828 -0.690 -1.321
H 2.058 -2.891 -0.684
O -1.356 1.526 0.450
H -2.287 3.688 -0.681
H -1.170 4.146 0.607
H -3.324 1.980 0.829
C 2.104 -0.782 -2.351
H -1.827 0.331 -1.703
C -2.161 3.749 0.398
H 1.019 1.429 1.537
C 1.161 -2.692 -1.291
H -0.617 -0.901 2.641
C 0.559 -0.453 -0.475
H 0.297 -3.088 -0.760
H -0.963 -1.754 0.324
C -0.520 0.107 2.227
O 4.032 -0.988 0.781
H 1.269 -3.252 -2.221
H 1.970 0.281 -2.544
C 1.462 -0.540 0.780
N -3.206 -1.026 -0.937
C -2.323 2.383 1.021
H -1.426 -1.335 -2.102
H -3.278 -2.021 -0.759
C 0.932 0.397 1.883
H 0.596 0.578 -0.839
H -2.191 2.442 2.107
H 3.757 -1.853 1.083
H -3.832 -0.834 -1.706

Harmonic vibrations (cm^-1): 32, 38, 53, 56, 62, 76, 88, 124, 152, 169, 183, 212, 226, 238, 247, 254, 264, 277, 280, 292, 336, 375, 386, 429, 466, 485, 498, 516, 523, 547, 583, 599, 677, 690, 819, 824, 825, 832, 868, 895, 916, 939, 952, 1002, 1007, 1017, 1032, 1046, 1064, 1070, 1074, 1082, 1099, 1104, 1121, 1132, 1138, 1154, 1162, 1185, 1191, 1208, 1212, 1250, 1260, 1290, 1305, 1311, 1320, 1332, 1345, 1367, 1374, 1378, 1388, 1391, 1401, 1407, 1416, 1420, 1424, 1446, 1451, 1473, 1484, 1485, 1491, 1494, 1499, 1508, 1513, 1520, 1531, 1534, 1656, 2932, 2949, 2981, 2988, 2989, 3020, 3023, 3032, 3045, 3045, 3047, 3049, 3058, 3065, 3069, 3087, 3095, 3117, 3124, 3127, 3131, 3494, 3580, 3852, 3890
Zero-point energy: 10.207 eV
Entropy at 298.15 K (vibrations below 60 cm^-1 counted as 60): 602.8 J/(mol K)
Rotational constants (GHz): 0.600, 0.340, 0.270